# Conformers (calculated, isolated molecules, atoms numbered as in the SMILES, hydrogens last, machine-learned potential, ±0.1 kcal/mol)

## c1ncc2c(n1)CCN[C@@H]1CCC[C@@H]21

conformer,shape,ΔE (kcal/mol)
1,differs in other angles,0.00
2,differs in other angles,0.84
3,differs in other angles,4.22

## c1ncc2c(n1)CCN[C@@H]1CCC[C@H]21

conformer,shape,ΔE (kcal/mol)
1,differs in other angles,0.00
2,differs in other angles,0.32
3,differs in other angles,1.53
4,differs in other angles,3.14
5,differs in other angles,4.11

## C=C[C@@H](O)[C@@H](F)c1cc(C[C@@H]2CCCC[C@@H]2[Si](C)(C)C)c(O)nn1

conformer,shape,ΔE (kcal/mol)
1,C1-C2-C3-O4 122°; C2-C3-O4-H29 -60°; C2-C3-C5-F6 56°; C3-C5-C7-C8 131°; C8-C9-C10-C11 21°; C10 on C11 equatorial; Si17 on C16 axial,0.00
2,C1-C2-C3-O4 -5°; C2-C3-O4-H29 86°; C2-C3-C5-F6 172°; C3-C5-C7-C8 133°; C8-C9-C10-C11 -75°; hydrogen bond O4-H···N24 1.93 Å,2.82
3,C1-C2-C3-O4 3°; C2-C3-O4-H29 -177°; C2-C3-C5-F6 -176°; C3-C5-C7-C8 -70°; C8-C9-C10-C11 98°,3.03
4,C1-C2-C3-O4 115°; C2-C3-O4-H29 -56°; C2-C3-C5-F6 170°; C3-C5-C7-C8 -80°; C8-C9-C10-C11 21°,3.69